## Conformers (calculated, isolated molecules, atoms numbered as in the SMILES, hydrogens last, ±0.4 kJ/mol)

### CSc1cccc([C@@H]2CO2)c1

| conformer | shape | energy above the lowest (kJ/mol) |
| --- | --- | --- |
| 1 | C1-S2-C3-C4 -178°; C6-C7-C8-C9 -127° | 0.00 |
| 2 | C1-S2-C3-C4 0°; C6-C7-C8-C9 51° | 1.48 |
| 3 | C1-S2-C3-C4 180°; C6-C7-C8-C9 50° | 1.80 |
| 4 | C1-S2-C3-C4 53°; C6-C7-C8-C9 50° | 5.35 |
| 5 | C1-S2-C3-C4 -107°; C6-C7-C8-C9 49° | 6.10 |

### CC(=O)O[C@@H](C=O)C[SiH3]

| conformer | shape | energy above the lowest (kJ/mol) |
| --- | --- | --- |
| 1 | C1-C2-O4-C5 -173°; C2-O4-C5-C6 71°; O4-C5-C6-O7 7°; O4-C5-C8-Si9 55° | 0.00 |
| 2 | C1-C2-O4-C5 178°; C2-O4-C5-C6 153°; O4-C5-C6-O7 151°; O4-C5-C8-Si9 -178° | 0.31 |
| 3 | C1-C2-O4-C5 178°; C2-O4-C5-C6 67°; O4-C5-C6-O7 -177°; O4-C5-C8-Si9 178° | 0.89 |
| 4 | C1-C2-O4-C5 -174°; C2-O4-C5-C6 -59°; O4-C5-C6-O7 163°; O4-C5-C8-Si9 44° | 1.82 |

### Cc1ccccc1CO[C@@](Br)(C(N)=O)S(=O)(=O)c1nnns1

| conformer | shape | energy above the lowest (kJ/mol) |
| --- | --- | --- |
| 1 | C6-C7-C8-O9 99°; C7-C8-O9-C10 -151°; C8-O9-C10-Br11 54°; O9-C10-C12-N13 -34°; C10-C12-N13-H32 10° | 0.00 |
| 2 | C6-C7-C8-O9 -125°; C7-C8-O9-C10 107°; C8-O9-C10-Br11 -59°; O9-C10-C12-N13 174°; C10-C12-N13-H32 -15°; hydrogen bond N13-H···O16 2.17 Å | 2.95 |
| 3 | C6-C7-C8-O9 -94°; C7-C8-O9-C10 -164°; C8-O9-C10-Br11 57°; O9-C10-C12-N13 -33°; C10-C12-N13-H32 176° | 3.10 |
| 4 | C6-C7-C8-O9 100°; C7-C8-O9-C10 -173°; C8-O9-C10-Br11 59°; O9-C10-C12-N13 1°; C10-C12-N13-H32 177° | 3.58 |
| 5 | C6-C7-C8-O9 103°; C7-C8-O9-C10 174°; C8-O9-C10-Br11 -66°; O9-C10-C12-N13 52°; C10-C12-N13-H32 18°; hydrogen bond N13-H···O16 2.12 Å | 7.90 |

### C[C@@H](Br)CCCN

| conformer | shape | energy above the lowest (kJ/mol) |
| --- | --- | --- |
| 1 | C1-C2-C4-C5 -180°; C2-C4-C5-C6 -52°; C4-C5-C6-N7 -53°; C5-C6-N7-H18 -65° | 0.00 |
| 2 | C1-C2-C4-C5 180°; C2-C4-C5-C6 -70°; C4-C5-C6-N7 66°; C5-C6-N7-H18 175° | 2.87 |
| 3 | C1-C2-C4-C5 173°; C2-C4-C5-C6 179°; C4-C5-C6-N7 178°; C5-C6-N7-H18 -179° | 3.56 |
| 4 | C1-C2-C4-C5 174°; C2-C4-C5-C6 -179°; C4-C5-C6-N7 179°; C5-C6-N7-H18 58° | 3.60 |
| 5 | C1-C2-C4-C5 -180°; C2-C4-C5-C6 -60°; C4-C5-C6-N7 -177°; C5-C6-N7-H18 55° | 4.59 |